Calculated conformers of C#CCOC(=N)CC1CCC1 (isolated molecules, atoms numbered as in the SMILES, hydrogens last, ±0.1 kcal/mol)

conformer: shape | energy above the lowest (kcal/mol)
- 1: C2-C3-O4-C5 180°; C3-O4-C5-N6 0°; O4-C5-C7-C8 66°; C5-C7-C8-C9 167° | 0.00
- 2: C2-C3-O4-C5 80°; C3-O4-C5-N6 4°; O4-C5-C7-C8 68°; C5-C7-C8-C9 169° | 0.43
- 3: C2-C3-O4-C5 -180°; C3-O4-C5-N6 -1°; O4-C5-C7-C8 -93°; C5-C7-C8-C9 170° | 0.49
- 4: C2-C3-O4-C5 -179°; C3-O4-C5-N6 -2°; O4-C5-C7-C8 -83°; C5-C7-C8-C9 54° | 0.88